# Calculated geometry (isolated molecules, Å, at the energy minimum)

28
C10H16O2
C -0.798 1.348 1.298
C 0.414 0.414 1.299
H -1.375 1.211 -1.400
H 1.943 1.983 1.484
H 1.595 -0.699 -0.117
H -0.737 -1.545 -0.300
C -0.092 -1.062 -2.252
C 2.224 0.599 3.027
H 3.072 1.115 3.451
C -1.648 0.314 -0.828
C -0.453 -0.634 -0.842
C 0.754 -0.005 -0.134
C 1.077 -1.998 -2.418
H 1.028 -2.468 -3.395
H 1.901 -0.312 3.514
H -2.591 -0.430 -2.321
C 1.595 1.064 1.948
H 1.092 -2.751 -1.631
H -2.835 1.409 0.562
O -0.712 -0.663 -3.219
H -2.324 -0.172 1.130
H 0.156 -0.488 1.866
H -1.059 1.611 2.323
H 1.079 0.878 -0.695
C -1.992 0.719 0.591
O -2.798 -0.286 -1.392
H 2.005 -1.429 -2.346
H -0.521 2.280 0.794
SMILES: C=C[C@H]1CC[C@H](O)[C@@H](C(C)=O)C1

28
C10H16O2
H -2.695 -1.672 1.069
C -0.780 0.026 0.575
H 0.358 1.826 0.139
O -1.914 -2.122 0.731
H -0.576 -2.793 -1.384
C 3.463 0.479 -0.269
C -0.031 0.956 -0.391
H -2.020 -0.875 -0.911
C -0.163 -1.939 -0.849
C -1.535 2.023 2.033
H -2.317 2.252 2.751
C 0.589 -1.021 -1.805
C -1.297 -1.209 -0.156
H 4.252 0.230 0.425
H -0.573 1.919 2.533
C 1.120 0.240 -1.110
H -0.088 -0.712 -2.607
H 1.509 0.919 -1.873
H -0.741 1.321 -1.140
H 2.064 -0.781 0.623
H 3.695 1.190 -1.052
C 2.251 -0.068 -0.173
C -1.899 0.772 1.277
H 1.415 -1.557 -2.274
H -0.091 -0.303 1.362
O -3.052 0.387 1.230
H -1.451 2.853 1.330
H 0.506 -2.340 -0.083
SMILES: C=C[C@H]1CC[C@@H](O)[C@H](C(C)=O)C1

60
C18H36N2O2S2
H -0.407 -1.387 -3.314
C 1.286 0.800 -0.373
C -2.469 1.991 2.870
H -0.118 -1.693 1.522
H 1.308 2.414 -1.864
C 2.526 -1.979 0.624
H 0.950 -2.098 -4.190
H 0.601 0.848 -3.533
H 2.342 1.761 2.281
H 3.327 0.435 0.363
H 0.322 2.756 -0.462
H -4.419 1.766 2.215
C 0.580 -1.838 -3.197
H -0.880 -2.326 0.067
H 2.627 -3.004 0.984
H 3.234 -1.618 -3.611
H 0.459 -2.765 -2.639
H -0.975 0.056 2.101
O -3.651 -1.855 0.492
H -0.091 -0.575 -1.215
C 0.738 0.832 1.093
H 3.416 -1.745 0.046
C 1.352 2.001 1.900
C 1.574 0.369 -3.452
H 3.240 0.987 -1.306
H -5.336 -0.965 3.040
H 0.210 -3.332 1.011
H 2.994 -2.442 -2.081
S 0.261 2.353 3.299
H 3.706 -0.831 -2.112
N -5.232 -0.713 2.066
C 0.626 1.964 -1.148
C 1.546 -0.849 -2.521
H -5.866 -1.230 1.473
H 1.854 0.026 -4.450
H 2.519 -1.337 1.503
C -0.806 0.867 1.392
H 1.100 -0.067 1.580
C 2.796 1.094 -0.320
H -2.729 2.901 3.409
N -3.485 1.793 1.833
C -3.276 0.715 0.913
H -0.259 1.647 -1.693
H 1.335 -2.677 -0.943
H -4.012 0.789 0.109
C -1.131 2.139 2.177
C 1.240 -1.882 -0.204
H -1.174 3.001 1.504
H 2.976 2.120 -0.004
H -1.751 -0.194 -0.278
S -3.663 -0.931 1.587
H 2.305 1.117 -3.154
H 1.429 2.908 1.302
H -2.412 1.163 3.584
H -1.845 1.561 -0.383
C 0.991 -0.590 -1.058
C 2.951 -1.469 -2.567
O -2.909 -1.182 2.779
C -1.871 0.717 0.304
C 0.044 -2.317 0.646
SMILES: CC(C)[C@H](C(C)(C)C)C(C)(C)[C@H]1CS[C@@H]2CN[C@H](S(N)(=O)=O)C[C@H]21

40
C10H18N4O4S3Si
O -1.424 1.684 1.797
H 1.110 1.340 2.324
S -2.889 -0.167 0.013
C -1.700 3.427 0.179
O 0.428 -0.904 3.132
C 1.796 0.391 -3.843
H -2.080 4.159 0.888
C 2.513 -1.536 0.919
H 2.319 1.691 1.089
H -1.771 -1.628 4.138
H -1.367 -4.240 -1.690
H -1.116 3.936 -0.584
C -1.762 -2.295 -0.596
O 3.361 0.149 -1.785
C -1.572 -1.235 0.259
N -3.578 -1.151 -1.145
C -0.580 -1.108 2.481
C -1.917 -1.392 3.090
H -2.555 2.937 -0.282
H 2.267 -2.546 0.587
H 1.941 -0.665 -4.052
H -0.125 0.194 -1.546
H -2.426 -2.210 2.582
N -2.882 -2.219 -1.369
H -2.531 -0.495 3.003
H 2.731 -1.567 1.984
C -0.904 2.396 0.939
H 3.393 -1.202 0.369
N -0.469 -1.059 1.096
C 1.295 1.350 1.251
H 0.865 -1.273 -1.731
S -0.667 -3.658 -0.710
O 1.814 2.080 -1.882
Si 1.102 -0.395 0.578
C 0.836 -0.266 -1.308
N 0.400 2.312 0.621
H 0.741 2.779 -0.203
H 0.793 0.716 -4.105
S 2.073 0.683 -2.124
H 2.538 0.988 -4.368
SMILES: CC(=O)NC[Si@](C)(CS(C)(=O)=O)N(C(C)=O)c1snnc1S

24
C7H14N2O
H 2.317 -0.614 0.262
H 2.420 1.060 -0.292
H 0.574 0.367 -1.577
C -1.739 -2.044 -0.374
H -0.674 -2.169 -0.173
H 1.208 2.252 2.343
H 2.696 2.564 2.915
H -2.142 -2.995 -0.714
C 2.016 0.413 0.488
H 2.196 0.134 2.599
C 0.500 0.465 0.454
H -1.937 0.729 -0.085
C -1.476 0.408 -1.019
H -2.719 -0.380 -3.270
N 2.193 2.221 2.109
C -2.571 -1.182 -2.559
N -0.043 0.449 -0.789
H -1.734 1.124 -1.799
H -2.945 -2.161 -2.826
C 2.560 0.833 1.840
H -2.205 -1.776 0.574
H 3.647 0.763 1.814
C -1.964 -0.966 -1.391
O -0.179 0.505 1.469
SMILES: C=C(C)CNC(=O)CCN